**Calculated acidities (gas phase, 298.15 K, ±1.9 kJ/mol)**

**COC(=O)C(C)N=O**

ion formed         atom  deprotonation enthalpy (kJ/mol)
COC(=O)[C-](C)N=O  C     1379

**O=[N+]([O-])C1CCOC1**

ion formed              atom  deprotonation enthalpy (kJ/mol)
O=[N+]([O-])[C-]1CCOC1  C     1471

**OCCc1ccc(S)o1**

ion formed        atom  deprotonation enthalpy (kJ/mol)
OCCc1ccc([S-])o1  S     1393
[O-]CCc1ccc(S)o1  O     1542

**O=CC1CCNC(=O)C1**

ion formed           atom  deprotonation enthalpy (kJ/mol)
O=C[C-]1CCNC(=O)C1   C     1482
O=CC1CC[N-]C(=O)C1   N     1502
O=CC1[CH-]C(=O)NCC1  C     1519

**C=CC(C=O)CN**

ion formed       atom  deprotonation enthalpy (kJ/mol)
C=C[C-](C=O)CN   C     1469
C=CC(C=O)C[NH-]  N     1613

**C#CCCC(C=C)=NC**

ion formed         atom  deprotonation enthalpy (kJ/mol)
[C-]#CCCC(C=C)=NC  C     1574

**CC(CC#N)CC=O**

ion formed        atom  deprotonation enthalpy (kJ/mol)
CC([CH-]C=O)CC#N  C     1471
CC([CH-]C#N)CC=O  C     1542

**CC(CN)C(F)(F)F**

ion formed          atom  deprotonation enthalpy (kJ/mol)
CC(C[NH-])C(F)(F)F  N     1620

**C=CCOCC=CCO**

ion formed      atom  deprotonation enthalpy (kJ/mol)
C=CCOCC=CC[O-]  O     1547